Conformers, computed (isolated molecules, atoms numbered as in the SMILES, hydrogens last, ±0.4 kJ/mol):

C[P@@](CNO)c1cnon1

conformer: shape, energy above the lowest (kJ/mol)
1: C1-P2-C3-N4 47°; P2-C3-N4-O5 -177°; C3-N4-O5-H17 126°; C1-P2-C6-C7 72°; hydrogen bond N4-H···N10 2.27 Å, 0.0
2: C1-P2-C3-N4 180°; P2-C3-N4-O5 172°; C3-N4-O5-H17 124°; C1-P2-C6-C7 -162°, 0.4
3: C1-P2-C3-N4 45°; P2-C3-N4-O5 171°; C3-N4-O5-H17 126°; C1-P2-C6-C7 -173°, 2.0
4: C1-P2-C3-N4 80°; P2-C3-N4-O5 -73°; C3-N4-O5-H17 111°; C1-P2-C6-C7 156°; hydrogen bond O5-H···N10 2.23 Å, 4.4
5: C1-P2-C3-N4 -80°; P2-C3-N4-O5 -81°; C3-N4-O5-H17 121°; C1-P2-C6-C7 112°, 6.9

18
C[P@@](CNO)c1cnon1 conformer 1, 0.0 kJ/mol
C 1.7944 0.8857 0.1746
P 0.9558 -0.6788 0.6457
C -0.4893 -0.0571 1.6012
N -1.2086 1.0363 0.9666
O -2.2442 1.4310 1.8912
C 0.1676 -1.0714 -0.9490
C 0.7967 -1.5207 -2.1493
N -0.1094 -1.7743 -3.0458
O -1.3064 -1.5061 -2.4502
N -1.1217 -1.0716 -1.1586
H 1.1013 1.6208 -0.2249
H 2.2775 1.2885 1.0640
H 2.5720 0.6653 -0.5556
H -0.0751 0.3099 2.5414
H -1.1315 -0.9114 1.8381
H -1.7307 0.6429 0.1905
H -2.0894 2.3731 1.9859
H 1.8410 -1.6621 -2.3658

18
C[P@@](CNO)c1cnon1 conformer 2, 0.4 kJ/mol
C 0.8975 2.2505 0.0649
P -0.2018 0.9648 0.7614
C -1.0080 0.3833 -0.8009
N -1.9477 -0.6734 -0.4546
O -2.6981 -0.9816 -1.6424
C 0.9957 -0.3900 0.9428
C 0.7508 -1.7868 1.1050
N 1.8838 -2.4066 1.2534
O 2.8468 -1.4392 1.1999
N 2.2863 -0.1993 1.0057
H 1.4596 1.8885 -0.7937
H 0.2857 3.1037 -0.2243
H 1.5972 2.5707 0.8334
H -0.2698 -0.0146 -1.4964
H -1.4986 1.2446 -1.2682
H -2.6465 -0.2765 0.1658
H -2.5472 -1.9232 -1.7515
H -0.1857 -2.3148 1.0997

18
C[P@@](CNO)c1cnon1 conformer 3, 2.0 kJ/mol
C 1.4326 -0.0858 1.6976
P 1.4102 0.2176 -0.1058
C 0.4926 -1.2547 -0.7354
N -0.7031 -1.5653 0.0289
O -1.4100 -2.5869 -0.7014
C 0.0549 1.4296 -0.2047
C -0.5619 1.9766 -1.3706
N -1.4437 2.8645 -1.0183
O -1.4001 2.9078 0.3450
N -0.4759 2.0164 0.8362
H 0.4466 -0.2943 2.1017
H 1.8528 0.7873 2.1922
H 2.0895 -0.9353 1.8800
H 1.1775 -2.1011 -0.6729
H 0.2803 -1.0866 -1.7974
H -1.3304 -0.7682 -0.0236
H -1.5222 -3.2752 -0.0426
H -0.3896 1.7535 -2.4090

18
C[P@@](CNO)c1cnon1 conformer 4, 4.4 kJ/mol
C -0.4827 0.1898 2.1004
P -1.2514 0.3831 0.4490
C -0.1956 1.7012 -0.3322
N 1.0679 1.2440 -0.8879
O 1.9594 0.9337 0.1889
C -0.5614 -1.0712 -0.4102
C -1.0966 -1.7583 -1.5371
N -0.3198 -2.7526 -1.8527
O 0.7023 -2.7208 -0.9479
N 0.5426 -1.6815 -0.0668
H 0.5940 0.0633 2.0666
H -0.9442 -0.6633 2.5951
H -0.7235 1.0828 2.6765
H -0.7637 2.1228 -1.1634
H -0.0751 2.4839 0.4269
H 1.5202 2.0284 -1.3439
H 2.0229 -0.0270 0.1322
H -1.9952 -1.5582 -2.0934

CNCc1c(F)nc(Br)c([N+](=O)[O-])c1B(O)OC

1: C1-N2-C3-C4 -58°; N2-C3-C4-C5 100°; C8-C10-N11-O12 -161°; C10-C14-B15-O16 95°; C14-B15-O16-H25 177°, 0.0
2: C1-N2-C3-C4 -59°; N2-C3-C4-C5 -71°; C8-C10-N11-O12 32°; C10-C14-B15-O16 -112°; C14-B15-O16-H25 -179°, 0.7
3: C1-N2-C3-C4 78°; N2-C3-C4-C5 71°; C8-C10-N11-O12 -35°; C10-C14-B15-O16 -81°; C14-B15-O16-H25 179°, 2.4
4: C1-N2-C3-C4 77°; N2-C3-C4-C5 72°; C8-C10-N11-O12 150°; C10-C14-B15-O16 112°; C14-B15-O16-H25 180°, 4.8

C=C(C=O)/C=C\O

1: C1-C2-C3-O4 179°; C1-C2-C5-C6 180°; C5-C6-O7-H13 0°; hydrogen bond O7-H···O4 1.69 Å, 0.0
2: C1-C2-C3-O4 180°; C1-C2-C5-C6 0°; C5-C6-O7-H13 180°, 21.8
3: C1-C2-C3-O4 175°; C1-C2-C5-C6 35°; C5-C6-O7-H13 7°, 23.9

13
C=C(C=O)/C=C\O conformer 1, 0.0 kJ/mol
C -1.4902 1.2355 -0.5154
C -0.4016 0.5090 -0.1790
C 0.8489 1.2894 -0.1630
O 1.9609 0.8804 0.1138
C -0.5046 -0.9118 0.1308
C 0.4246 -1.8238 0.4827
O 1.7398 -1.6931 0.6593
H -1.4040 2.2882 -0.7445
H -2.4733 0.7903 -0.5638
H 0.7185 2.3472 -0.4354
H -1.5081 -1.3095 0.0623
H 0.0981 -2.8394 0.6606
H 1.9909 -0.7624 0.4916

13
C=C(C=O)/C=C\O conformer 2, 21.8 kJ/mol
C -0.3978 0.0345 -1.5098
C 0.4480 0.2776 -0.4903
C 1.7350 0.9185 -0.8532
O 2.6021 1.2132 -0.0632
C 0.2531 -0.0126 0.9226
C -0.8105 -0.5859 1.4943
O -1.9031 -0.9883 0.7876
H -0.1029 0.3112 -2.5139
H -1.3617 -0.4250 -1.3697
H 1.8584 1.1179 -1.9324
H 1.0646 0.2685 1.5773
H -0.8448 -0.7551 2.5620
H -2.5405 -1.3746 1.3888

13
C=C(C=O)/C=C\O conformer 3, 23.9 kJ/mol
C 0.4396 -0.0005 1.4466
C -0.4254 0.0933 0.4189
C -1.8510 -0.1807 0.7390
O -2.7586 -0.0540 -0.0478
C -0.1191 0.4725 -0.9559
C 1.0109 0.1747 -1.6113
O 2.0713 -0.5162 -1.1335
H 0.0865 -0.3118 2.4207
H 1.4824 0.2738 1.3658
H -2.0368 -0.5002 1.7797
H -0.9063 0.9532 -1.5165
H 1.1576 0.4599 -2.6420
H 1.8489 -0.8639 -0.2637

COc1cnc(C=O)cn1

1: C1-O2-C3-C4 -180°; N5-C6-C7-O8 180°, 0.0
2: C1-O2-C3-C4 -180°; N5-C6-C7-O8 0°, 14.1
3: C1-O2-C3-C4 0°; N5-C6-C7-O8 -180°, 18.1

16
COc1cnc(C=O)cn1 conformer 1, 0.0 kJ/mol
C -1.1375 1.6117 -2.3114
O 0.0317 1.6739 -1.4899
C 0.1461 0.7316 -0.5532
C 1.2948 0.7883 0.2664
N 1.4936 -0.0986 1.2161
C 0.5509 -1.0514 1.3632
C 0.7786 -2.0441 2.4358
O 0.0167 -2.9504 2.6830
C -0.5695 -1.0955 0.5541
N -0.7807 -0.1970 -0.4186
H -2.0343 1.7115 -1.7053
H -1.1758 0.6681 -2.8495
H -1.0433 2.4437 -2.9993
H 2.0281 1.5686 0.1171
H 1.7115 -1.8902 3.0011
H -1.3107 -1.8701 0.6903

16
COc1cnc(C=O)cn1 conformer 2, 14.1 kJ/mol
C 2.8822 -0.9266 0.2624
O 2.1689 -0.0111 -0.5741
C 0.8605 0.0990 -0.3451
C 0.1476 1.0018 -1.1752
N -1.1412 1.1874 -1.0362
C -1.7500 0.4746 -0.0607
C -3.2065 0.6386 0.1521
O -3.9210 1.3671 -0.4899
C -1.0433 -0.4001 0.7379
N 0.2805 -0.6007 0.6043
H 3.9092 -0.8816 -0.0802
H 2.8087 -0.6253 1.3042
H 2.4819 -1.9314 0.1529
H 0.6746 1.5524 -1.9430
H -3.6110 0.0218 0.9755
H -1.5412 -0.9660 1.5150

16
COc1cnc(C=O)cn1 conformer 3, 18.1 kJ/mol
C 2.4251 -1.3894 1.1941
O 1.8006 -0.1221 1.3479
C 0.7076 0.1190 0.6144
C 0.1481 -0.8018 -0.2892
N -0.9392 -0.5006 -0.9861
C -1.4700 0.7097 -0.7911
C -2.6824 1.0346 -1.5749
O -3.2605 2.0942 -1.5044
C -0.9059 1.6134 0.1061
N 0.1811 1.3221 0.8110
H 1.7479 -2.1957 1.4760
H 2.7680 -1.5347 0.1697
H 3.2764 -1.3787 1.8642
H 0.5753 -1.7798 -0.4497
H -3.0205 0.2218 -2.2371
H -1.3516 2.5880 0.2491

CP(C)[C@@]1(C=O)CN(B(O)O)C[C@@H]1C=O

1: C1-P2-C4-C5 43°; P2-C4-C5-O6 90°; C7-N8-B9-O10 10°; N8-B9-O10-H25 -176°; N8-B9-O11-H26 -179°, 0.0
2: C1-P2-C4-C5 -58°; P2-C4-C5-O6 89°; C7-N8-B9-O10 -179°; N8-B9-O10-H25 180°; N8-B9-O11-H26 -179°, 1.2
3: C1-P2-C4-C5 53°; P2-C4-C5-O6 -90°; C7-N8-B9-O10 -178°; N8-B9-O10-H25 177°; N8-B9-O11-H26 179°, 1.6
4: C1-P2-C4-C5 43°; P2-C4-C5-O6 92°; C7-N8-B9-O10 -175°; N8-B9-O10-H25 -179°; N8-B9-O11-H26 -177°, 2.0
5: C1-P2-C4-C5 -63°; P2-C4-C5-O6 92°; C7-N8-B9-O10 4°; N8-B9-O10-H25 -178°; N8-B9-O11-H26 -179°, 5.4

CP(C)[C@@]1(C=O)CN(B(O)O)C[C@H]1C=O

1: C1-P2-C4-C5 -43°; P2-C4-C5-O6 -93°; C7-N8-B9-O10 0°; N8-B9-O10-H25 -180°; N8-B9-O11-H26 179°, 0.0
2: C1-P2-C4-C5 41°; P2-C4-C5-O6 89°; C7-N8-B9-O10 180°; N8-B9-O10-H25 -2°; N8-B9-O11-H26 -180°, 0.8
3: C1-P2-C4-C5 -61°; P2-C4-C5-O6 88°; C7-N8-B9-O10 -180°; N8-B9-O10-H25 -179°; N8-B9-O11-H26 1°, 0.9
4: C1-P2-C4-C5 40°; P2-C4-C5-O6 -106°; C7-N8-B9-O10 -7°; N8-B9-O10-H25 -180°; N8-B9-O11-H26 -2°, 1.8
5: C1-P2-C4-C5 -62°; P2-C4-C5-O6 91°; C7-N8-B9-O10 175°; N8-B9-O10-H25 -178°; N8-B9-O11-H26 -179°, 16.2